**Bond dissociation enthalpies, computed (gas phase, 298.15 K, from a machine-learned potential, ±2 kJ/mol)**

NCN=CCC(N)=O:

{"bond": "C-N", "radicals_formed": "[NH2] + [CH2]N=CCC(N)=O", "bond_dissociation_enthalpy_kj_per_mol": 322}
{"bond": "C-N", "radicals_formed": "[CH2]N + [N]=CCC(N)=O", "bond_dissociation_enthalpy_kj_per_mol": 305}
{"bond": "C-C", "radicals_formed": "[CH]=NCN + [CH2]C(N)=O", "bond_dissociation_enthalpy_kj_per_mol": 368}
{"bond": "C-C", "radicals_formed": "[CH2]C=NCN + N[C]=O", "bond_dissociation_enthalpy_kj_per_mol": 324}
{"bond": "C-N", "radicals_formed": "NCN=CC[C]=O + [NH2]", "bond_dissociation_enthalpy_kj_per_mol": 421}
{"bond": "N-H", "radicals_formed": "[NH]CN=CCC(N)=O + [H]", "bond_dissociation_enthalpy_kj_per_mol": 429}
{"bond": "C-H", "radicals_formed": "N[CH]N=CCC(N)=O + [H]", "bond_dissociation_enthalpy_kj_per_mol": 326}
{"bond": "C-H", "radicals_formed": "NCN=[C]CC(N)=O + [H]", "bond_dissociation_enthalpy_kj_per_mol": 405}
{"bond": "C-H", "radicals_formed": "NCN=C[CH]C(N)=O + [H]", "bond_dissociation_enthalpy_kj_per_mol": 360}
{"bond": "N-H", "radicals_formed": "[NH]C(=O)CC=NCN + [H]", "bond_dissociation_enthalpy_kj_per_mol": 476}

N#CCOC(=O)Cc1ccccc1:

{"bond": "C-C", "radicals_formed": "[C]#N + [CH2]OC(=O)Cc1ccccc1", "bond_dissociation_enthalpy_kj_per_mol": 479}
{"bond": "C-O", "radicals_formed": "[CH2]C#N + [O]C(=O)Cc1ccccc1", "bond_dissociation_enthalpy_kj_per_mol": 320}
{"bond": "C-O", "radicals_formed": "N#CC[O] + O=[C]Cc1ccccc1", "bond_dissociation_enthalpy_kj_per_mol": 420}
{"bond": "C-C", "radicals_formed": "N#CCO[C]=O + [CH2]c1ccccc1", "bond_dissociation_enthalpy_kj_per_mol": 347}
{"bond": "C-C", "radicals_formed": "[CH2]C(=O)OCC#N + [c]1ccccc1", "bond_dissociation_enthalpy_kj_per_mol": 412}
{"bond": "C-H", "radicals_formed": "N#C[CH]OC(=O)Cc1ccccc1 + [H]", "bond_dissociation_enthalpy_kj_per_mol": 379}
{"bond": "C-H", "radicals_formed": "N#CCOC(=O)[CH]c1ccccc1 + [H]", "bond_dissociation_enthalpy_kj_per_mol": 352}
{"bond": "C-H", "radicals_formed": "N#CCOC(=O)Cc1[c]cccc1 + [H]", "bond_dissociation_enthalpy_kj_per_mol": 474}
{"bond": "C-H", "radicals_formed": "N#CCOC(=O)Cc1c[c]ccc1 + [H]", "bond_dissociation_enthalpy_kj_per_mol": 473}
{"bond": "C-H", "radicals_formed": "N#CCOC(=O)Cc1cc[c]cc1 + [H]", "bond_dissociation_enthalpy_kj_per_mol": 473}